Heats of reaction, computed (isolated molecules, 298.15 K, ±0.4 to 0.9 kcal/mol):

reaction	heat of reaction (kcal/mol)	ΔG (kcal/mol)
CCCOc1cccc(CO)c1 + O[N+](=O)[O-] → CCCOc1cc(CO)cc([N+](=O)[O-])c1 + O	-30.6	-29.1
CCCOc1cccc(CO)c1 + ClCl → CCCOc1cccc(C(O)Cl)c1 + Cl	-32.9	-32.0
CCCOc1cccc(CO)c1 + ClCl → CCCOc1cc(Cl)cc(CO)c1 + Cl	-29.5	-28.9
CCCOc1cccc(CO)c1 + O[N+](=O)[O-] → CCCOc1ccc([N+](=O)[O-])c(CO)c1 + O	-30.9	-28.4
COC1CC1Br → COC1C=C1 + Br	35.9	24.8
COC1CC1Br + ClCl → ClCOC1CC1Br + Cl	-31.3	-30.6
COC1CC1Br + ClCl → COC1(Cl)CC1Br + Cl	-29.8	-28.8
COC1CC1Br + [H][H] → COCCCBr	-38.9	-31.0
CC(=O)CNC(=O)c1cccc(C(C)=O)c1 + O → CC(=O)c1cccc(C(=O)NCC(C)(O)O)c1	-7.0	6.1
CC(=O)CNC(=O)c1cccc(C(C)=O)c1 + C → CC + CC(=O)c1cccc(C(=O)NCC=O)c1	10.8	10.4
CC(=O)CNC(=O)c1cccc(C(C)=O)c1 + CN → CN=C(C)CNC(=O)c1cccc(C(C)=O)c1 + O	-1.8	-0.4
CC(=O)CNC(=O)c1cccc(C(C)=O)c1 + ClCl → CC(=O)c1cccc(C(=O)NC(Cl)C(C)=O)c1 + Cl	-28.0	-27.1